Tautomers (computed, gas phase, 298.15 K, ±0.016 to 0.04 eV)

tautomer A                           tautomer B                              ΔH (A to B) (eV)  ΔG (A to B) (eV)
C=C(C)CC(=O)CO                       C=C(C)C=C(O)CO                          0.388             0.411
C=C(C)CC(=O)CO                       C=C(C)CC(O)=CO                          0.349             0.362
C=C(C)CC(=O)CO                       CC(C)=CC(O)C=O                          0.145             0.140
C=C(C)CC(=O)CO                       CC(C)=CC(=O)CO                          -0.159            -0.170
CC(=O)Nc1ccc2nc(NC(C)=O)[nH]c2c1     CC(O)=Nc1ccc2nc(N=C(C)O)[nH]c2c1        0.655             0.716
CC(=O)Nc1ccc2nc(NC(C)=O)[nH]c2c1     CC(=O)Nc1ccc2[nH]c(NC(C)=O)nc2c1        0.041             0.049
CC(=O)Nc1ccc2nc(NC(C)=O)[nH]c2c1     CC(=O)Nc1nc2ccc(N=C(C)O)cc2[nH]1        0.477             0.500
CC(=O)Nc1ccc2nc(NC(C)=O)[nH]c2c1     C=C(O)Nc1ccc2nc(N=C(C)O)[nH]c2c1        1.264             1.329
CC(=O)OC1CC(C(F)(F)F)OC1=O           C=C(O)OC1=C(O)OC(C(F)(F)F)C1            2.324             2.306
CC(=O)OC1CC(C(F)(F)F)OC1=O           C=C(O)OC1CC(C(F)(F)F)OC1=O              1.090             1.126
CC(=O)OC1CC(C(F)(F)F)OC1=O           CC(=O)OC1=C(O)OC(C(F)(F)F)C1            1.008             0.992
NC#CCCC(=O)O                         NC#CCC=C(O)O                            1.167             1.156
CNC(=O)CCc1ccccc1                    CN=C(O)CCc1ccccc1                       0.586             0.613
CNC(=O)CCc1ccccc1                    CNC(O)=CCc1ccccc1                       1.069             1.096
N#CC(O)(c1ncns1)C1NC1C(=O)Nc1nccnn1  N#CC(O)(c1ncns1)C1NC1=C(O)Nc1nccnn1     1.462             1.431
N#CC(O)(c1ncns1)C1NC1C(=O)Nc1nccnn1  N#CC(O)(c1ncns1)C1N=C1C(=O)N=C1NC=CNN1  1.456             1.422
N#CC(O)(c1ncns1)C1NC1C(=O)Nc1nccnn1  N#CC(O)(c1ncns1)C1N=C1C(O)=NC1=NNC=CN1  1.755             1.720
N#CC(O)(c1ncns1)C1NC1C(=O)Nc1nccnn1  N#CC(O)(c1ncns1)C1N=C1C(O)=NC1=NC=CNN1  1.851             1.818